Calculated reaction enthalpies from bond strengths (isolated molecules, 298.15 K, bond dissociation enthalpies in kJ/mol, ±2 kJ/mol)

COC(CC1CC1)OC + [H][H] (hydrogen) -> COC(O)CC1CC1 + C (methane); broken O-C in COC(CC1CC1)OC 344.1, H-H in [H][H] (hydrogen) 435.4; formed O-H in COC(O)CC1CC1 443.4, C-H in C (methane) 438.0; ΔH 779.5 - 881.4 = -101.9 kJ/mol

COC(CC=O)OC + F (hydrogen fluoride) -> CF (fluoromethane) + COC(O)CC=O; broken C-O in COC(CC=O)OC 345.3, F-H in F (hydrogen fluoride) 570.3; formed C-F in CF (fluoromethane) 461.5, O-H in COC(O)CC=O 448.7; ΔH 915.6 - 910.2 = 5.4 kJ/mol

COC(CCO)OC + ClCl (chlorine) -> Cl (hydrogen chloride) + COC(CC(O)Cl)OC; broken H-C in COC(CCO)OC 391.6, Cl-Cl in ClCl (chlorine) 242.0; formed H-Cl in Cl (hydrogen chloride) 431.1, C-Cl in COC(CC(O)Cl)OC 346.3; ΔH 633.6 - 777.4 = -143.8 kJ/mol